Conformers of COC(C)(C)CC1CC1, computed (gas phase, atoms numbered as in the SMILES, hydrogens last, ±0.1 kcal/mol)

conformer: shape | relative energy (kcal/mol)
- 1: C1-O2-C3-C4 -180°; O2-C3-C6-C7 54°; C3-C6-C7-C8 164° | 0.00
- 2: C1-O2-C3-C4 -67°; O2-C3-C6-C7 -63°; C3-C6-C7-C8 -94° | 0.20
- 3: C1-O2-C3-C4 55°; O2-C3-C6-C7 177°; C3-C6-C7-C8 158° | 0.60
- 4: C1-O2-C3-C4 -179°; O2-C3-C6-C7 171°; C3-C6-C7-C8 158° | 0.71
- 5: C1-O2-C3-C4 -179°; O2-C3-C6-C7 173°; C3-C6-C7-C8 -90° | 0.86